Vibrations (calculated, isolated molecules, harmonic):

N#Cc1ccc(-c2ncccc2C(=O)O)cc1, C13H8N2O2

Harmonic vibrations (cm^-1): 42, 46, 60, 91, 121, 142, 167, 206, 257, 285, 327, 381, 408, 411, 480, 527, 535, 552, 561, 587, 604, 632, 655, 692, 738, 765, 782, 796, 831, 840, 857, 866, 980, 983, 993, 1008, 1035, 1054, 1070, 1123, 1130, 1140, 1199, 1207, 1222, 1257, 1268, 1311, 1327, 1338, 1394, 1434, 1470, 1488, 1550, 1599, 1615, 1633, 1660, 1795, 2280, 3180, 3182, 3204, 3204, 3211, 3218, 3220, 3763
Zero-point energy: 114.3 kcal/mol
Entropy at 298.15 K (vibrations below 60 cm^-1 counted as 60): 491.3 J/(mol K)
Rotational constants (GHz): 0.997, 0.289, 0.238

N#Cc1ccc(-c2ncccc2C2CC2)cc1, C15H12N2

Harmonic vibrations (cm^-1): 24, 48, 61, 82, 124, 147, 169, 221, 265, 275, 296, 370, 409, 411, 496, 512, 525, 548, 564, 583, 584, 654, 671, 742, 764, 789, 797, 813, 820, 845, 860, 866, 918, 933, 958, 982, 995, 996, 1036, 1051, 1052, 1062, 1081, 1098, 1126, 1132, 1147, 1186, 1199, 1207, 1221, 1235, 1264, 1296, 1312, 1325, 1338, 1402, 1433, 1471, 1476, 1491, 1522, 1548, 1599, 1615, 1635, 1658, 2279, 3139, 3157, 3178, 3188, 3193, 3195, 3202, 3210, 3212, 3216, 3230, 3248
Zero-point energy: 144.4 kcal/mol
Entropy at 298.15 K (vibrations below 60 cm^-1 counted as 60): 494.1 J/(mol K)
Rotational constants (GHz): 0.923, 0.281, 0.226